A relaxed molecule, calculated positions (Å). Atoms in no particular order

atom x y z
H1 0.354 1.879 -1.128
C2 0.795 1.138 -0.467
H3 0.178 -2.561 0.319
H4 -1.833 0.116 0.708
H5 0.526 -1.229 1.447
N6 0.627 1.614 0.925
P7 -0.025 -0.477 -0.787
H8 -2.182 0.509 -0.989
C9 -1.737 -0.226 -0.321
O10 1.464 1.262 1.744
H11 -2.261 -1.173 -0.443
H12 1.858 1.022 -0.655
O13 -0.361 2.289 1.172
C14 0.667 -1.595 0.431
H15 1.730 -1.715 0.236
O16 0.200 -0.855 -2.191

Bonds of each atom but hydrogen, with their lengths:
C2: H1 1.087, N6 1.481, P7 1.839, H12 1.086
N6: C2 1.481, O10 1.223, O13 1.222
P7: C2 1.839, C9 1.792, C14 1.792, O16 1.471
C9: H4 1.089, P7 1.792, H8 1.088, H11 1.089
O10: N6 1.223
O13: N6 1.222
C14: H3 1.088, H5 1.089, P7 1.792, H15 1.087
O16: P7 1.471

Double bonds: N6=O13, P7=O16

SMILES: CP(C)(=O)C[N+](=O)[O-]

Atoms in the order of the SMILES: C9, P7, C14, O16, C2, N6, O13, O10